Conformers (calculated, isolated molecules, atoms numbered as in the SMILES, hydrogens last, ±0.004 eV):

CNc1[nH]cnc1NO[C@H](O)S[C@@]12C[C@H](N)CN[C@H]1CCCN2

conformer: shape, ΔE (eV)
- 1: C1-N2-C3-N4 -81°; N6-C7-N8-O9 -98°; C7-N8-O9-C10 -172°; N8-O9-C10-O11 58°; O9-C10-O11-H32 -53°; S12 on C13 axial; N23 on C13 equatorial; N16 on C15 equatorial; C20 on C19 equatorial; S12 on C13 axial; C14 on C13 equatorial; N18 on C19 equatorial, 0.000
- 2: C1-N2-C3-N4 -6°; N6-C7-N8-O9 -95°; C7-N8-O9-C10 99°; N8-O9-C10-O11 -78°; O9-C10-O11-H32 63°; S12 on C13 axial; N23 on C13 equatorial; N16 on C15 equatorial; C20 on C19 equatorial; S12 on C13 axial; C14 on C13 equatorial; N18 on C19 equatorial; hydrogen bond O11-H···N6 2.07 Å, 0.218
- 3: C1-N2-C3-N4 -91°; N6-C7-N8-O9 114°; C7-N8-O9-C10 154°; N8-O9-C10-O11 -160°; O9-C10-O11-H32 -77°; S12 on C13 axial; N23 on C13 equatorial; N16 on C15 equatorial; C20 on C19 equatorial; S12 on C13 axial; C14 on C13 equatorial; N18 on C19 equatorial, 0.224
- 4: C1-N2-C3-N4 37°; N6-C7-N8-O9 -108°; C7-N8-O9-C10 -137°; N8-O9-C10-O11 50°; O9-C10-O11-H32 -59°; hydrogen bond N2-H···O11 2.17 Å, 0.353
- 5: C1-N2-C3-N4 -52°; N6-C7-N8-O9 -72°; C7-N8-O9-C10 -92°; N8-O9-C10-O11 -67°; O9-C10-O11-H32 39°, 0.377

CC(=O)N[C@H](O)CC(=O)CS(C)(=O)=O

- 1: C1-C2-N4-C5 180°; C2-N4-C5-O6 -60°; N4-C5-O6-H20 61°; N4-C5-C7-C8 -68°; C5-C7-C8-O9 -34°; hydrogen bond N4-H···O13 2.06 Å; hydrogen bond O6-H···O3 2.12 Å, 0.000
- 2: C1-C2-N4-C5 169°; C2-N4-C5-O6 56°; N4-C5-O6-H20 -52°; N4-C5-C7-C8 -66°; C5-C7-C8-O9 -15°; hydrogen bond O6-H···O3 1.96 Å, 0.093
- 3: C1-C2-N4-C5 175°; C2-N4-C5-O6 -163°; N4-C5-O6-H20 149°; N4-C5-C7-C8 -174°; C5-C7-C8-O9 -122°; hydrogen bond O6-H···O14 1.93 Å, 0.114
- 4: C1-C2-N4-C5 177°; C2-N4-C5-O6 -57°; N4-C5-O6-H20 59°; N4-C5-C7-C8 58°; C5-C7-C8-O9 -86°; hydrogen bond N4-H···O9 2.26 Å; hydrogen bond O6-H···O3 2.04 Å, 0.120
- 5: C1-C2-N4-C5 -179°; C2-N4-C5-O6 -59°; N4-C5-O6-H20 60°; N4-C5-C7-C8 -66°; C5-C7-C8-O9 -36°; hydrogen bond N4-H···O14 2.08 Å; hydrogen bond O6-H···O3 2.07 Å, 0.128

C#Cc1ccccc1CN

- 1: C7-C8-C9-N10 -107°; C8-C9-N10-H18 55°, 0.000
- 2: C7-C8-C9-N10 11°; C8-C9-N10-H18 71°, 0.037
- 3: C7-C8-C9-N10 0°; C8-C9-N10-H18 60°, 0.048
- 4: C7-C8-C9-N10 -98°; C8-C9-N10-H18 -178°, 0.093

CSCC(=O)Nc1cccc(CO)c1

- 1: C1-S2-C3-C4 68°; S2-C3-C4-O5 -155°; C3-C4-N6-C7 180°; C4-N6-C7-C8 -6°; C10-C11-C12-O13 -139°, 0.000
- 2: C1-S2-C3-C4 68°; S2-C3-C4-O5 -155°; C3-C4-N6-C7 179°; C4-N6-C7-C8 178°; C10-C11-C12-O13 49°, 0.003
- 3: C1-S2-C3-C4 67°; S2-C3-C4-O5 -154°; C3-C4-N6-C7 179°; C4-N6-C7-C8 -5°; C10-C11-C12-O13 -174°, 0.029
- 4: C1-S2-C3-C4 67°; S2-C3-C4-O5 -154°; C3-C4-N6-C7 178°; C4-N6-C7-C8 -2°; C10-C11-C12-O13 -25°, 0.062
- 5: C1-S2-C3-C4 66°; S2-C3-C4-O5 -152°; C3-C4-N6-C7 178°; C4-N6-C7-C8 -171°; C10-C11-C12-O13 -119°, 0.074